**Calculated effects of one substituent (gas phase, 298.15 K, from a machine-learned potential, ±0.02 eV)**

Bond dissociation enthalpy:

substituent	molecule	product	bond dissociation enthalpy (eV)
2-oxopropyl	COP(OC)OCCC(C)=O	[CH3] + COP([O])OCCC(C)=O	2.510
4-chlorophenyl	COP(OC)OCc1ccc(Cl)cc1	[CH3] + COP([O])OCc1ccc(Cl)cc1	2.501
carbamoyl	COP(OC)OCC(N)=O	[CH3] + COP([O])OCC(N)=O	2.531
methyl	CCOP(OC)OC	CCOP([O])OC + [CH3]	2.479
methylsulfinyl	COP(OC)OCS(C)=O	[CH3] + COP([O])OCS(C)=O	2.607
dihydroxyboryl	COP(OC)OCB(O)O	[CH3] + COP([O])OCB(O)O	2.362
4-cyanophenyl	COP(OC)OCc1ccc(C#N)cc1	[CH3] + COP([O])OCc1ccc(C#N)cc1	2.516
allyl	C=CCCOP(OC)OC	C=CCCOP([O])OC + [CH3]	2.516
methylthio	COP(OC)OCSC	[CH3] + COP([O])OCSC	2.500
methoxy	COCOP(OC)OC	COCOP([O])OC + [CH3]	2.527
dimethylphosphino	COP(OC)OCP(C)C	[CH3] + COP([O])OCP(C)C	2.477
cyclopropyl	COP(OC)OCC1CC1	[CH3] + COP([O])OCC1CC1	2.491
acetoxy	COP(OC)OCOC(C)=O	[CH3] + COP([O])OCOC(C)=O	2.543
cyclobutyl	COP(OC)OCC1CCC1	[CH3] + COP([O])OCC1CCC1	2.497
nitro	COP(OC)OC[N+](=O)[O-]	[CH3] + COP([O])OC[N+](=O)[O-]	2.628
mercapto	COP(OC)OCS	[CH3] + COP([O])OCS	2.505
formyl	COP(OC)OCC=O	[CH3] + COP([O])OCC=O	2.537
4-methylphenyl	COP(OC)OCc1ccc(C)cc1	[CH3] + COP([O])OCc1ccc(C)cc1	2.464
ethynyl	C#CCOP(OC)OC	C#CCOP([O])OC + [CH3]	2.526
fluoromethyl	COP(OC)OCCF	[CH3] + COP([O])OCCF	2.530

substituent	molecule	product	bond dissociation enthalpy (eV)
bromo	COc1cccc(C(=O)CBr)c1	COc1cccc([C]=O)c1 + [CH2]Br	3.531
carbamoyl	COc1cccc(C(=O)CC(N)=O)c1	COc1cccc([C]=O)c1 + [CH2]C(N)=O	3.552
fluoro	COc1cccc(C(=O)CF)c1	COc1cccc([C]=O)c1 + [CH2]F	3.544
phenyl	COc1cccc(C(=O)Cc2ccccc2)c1	COc1cccc([C]=O)c1 + [CH2]c1ccccc1	3.120
methylsulfonyl	COc1cccc(C(=O)CS(C)(=O)=O)c1	COc1cccc([C]=O)c1 + [CH2]S(C)(=O)=O	3.722
nitro	COc1cccc(C(=O)C[N+](=O)[O-])c1	COc1cccc([C]=O)c1 + [CH2][N+](=O)[O-]	3.488
hydroxy	COc1cccc(C(=O)CO)c1	COc1cccc([C]=O)c1 + [CH2]O	3.606
trifluoromethyl	COc1cccc(C(=O)CC(F)(F)F)c1	COc1cccc([C]=O)c1 + [CH2]C(F)(F)F	3.626
H	COc1cccc(C(C)=O)c1	COc1cccc([C]=O)c1 + [CH3]	3.692
mercapto	COc1cccc(C(=O)CS)c1	COc1cccc([C]=O)c1 + [CH2]S	3.336
acetoxy	COc1cccc(C(=O)COC(C)=O)c1	COc1cccc([C]=O)c1 + [CH2]OC(C)=O	3.562
chloro	COc1cccc(C(=O)CCl)c1	COc1cccc([C]=O)c1 + [CH2]Cl	3.449
acetamido	COc1cccc(C(=O)CNC(C)=O)c1	COc1cccc([C]=O)c1 + [CH2]NC(C)=O	3.430
methyl	CCC(=O)c1cccc(OC)c1	[CH2]C + COc1cccc([C]=O)c1	3.655
cyano	COc1cccc(C(=O)CC#N)c1	COc1cccc([C]=O)c1 + [CH2]C#N	3.228
tert-butyl	COc1cccc(C(=O)CC(C)(C)C)c1	COc1cccc([C]=O)c1 + [CH2]C(C)(C)C	3.637
hydroxymethyl	COc1cccc(C(=O)CCO)c1	COc1cccc([C]=O)c1 + [CH2]CO	3.774
benzyl	COc1cccc(C(=O)CCc2ccccc2)c1	COc1cccc([C]=O)c1 + [CH2]Cc1ccccc1	3.697
ethyl	CCCC(=O)c1cccc(OC)c1	[CH2]CC + COc1cccc([C]=O)c1	3.664
isopropyl	COc1cccc(C(=O)CC(C)C)c1	COc1cccc([C]=O)c1 + [CH2]C(C)C	3.671

Proton affinity:

substituent	molecule	product	proton affinity (eV)
mercapto	Sc1cncc(Br)c1	Sc1c[nH+]cc(Br)c1	9.387
formyl	O=Cc1cncc(Br)c1	O=Cc1c[nH+]cc(Br)c1	9.172
ethyl	CCc1cncc(Br)c1	CCc1c[nH+]cc(Br)c1	9.594
hydroxymethyl	OCc1cncc(Br)c1	OCc1c[nH+]cc(Br)c1	9.621
trifluoromethyl	FC(F)(F)c1cncc(Br)c1	FC(F)(F)c1c[nH+]cc(Br)c1	9.062
methoxy	COc1cncc(Br)c1	COc1c[nH+]cc(Br)c1	9.576
acetoxy	CC(=O)Oc1cncc(Br)c1	CC(=O)Oc1c[nH+]cc(Br)c1	9.493
amino	Nc1cncc(Br)c1	Nc1c[nH+]cc(Br)c1	9.676
dimethylamino	CN(C)c1cncc(Br)c1	CN(C)c1c[nH+]cc(Br)c1	9.888
H	Brc1cccnc1	Brc1ccc[nH+]c1	9.419
aminomethyl	NCc1cncc(Br)c1	NCc1c[nH+]cc(Br)c1	9.687
acetyl	CC(=O)c1cncc(Br)c1	CC(=O)c1c[nH+]cc(Br)c1	9.325
methylthio	CSc1cncc(Br)c1	CSc1c[nH+]cc(Br)c1	9.561
methyl	Cc1cncc(Br)c1	Cc1c[nH+]cc(Br)c1	9.558
isopropyl	CC(C)c1cncc(Br)c1	CC(C)c1c[nH+]cc(Br)c1	9.628
acetamido	CC(=O)Nc1cncc(Br)c1	CC(=O)Nc1c[nH+]cc(Br)c1	9.638
nitro	O=[N+]([O-])c1cncc(Br)c1	O=[N+]([O-])c1c[nH+]cc(Br)c1	8.873
cyclopropyl	Brc1cncc(C2CC2)c1	Brc1c[nH+]cc(C2CC2)c1	9.644
tert-butyl	CC(C)(C)c1cncc(Br)c1	CC(C)(C)c1c[nH+]cc(Br)c1	9.684
hydroxy	Oc1cncc(Br)c1	Oc1c[nH+]cc(Br)c1	9.435